# Computed conformers (gas phase, atoms numbered as in the SMILES, hydrogens last, ±0.1 kcal/mol)

## O=NC(Cc1ccccc1)Cc1ccccc1

conformer: shape | relative energy (kcal/mol)
1: O1-N2-C3-C4 0°; N2-C3-C4-C5 -173°; C3-C4-C5-C6 61°; N2-C3-C11-C12 -73°; C3-C11-C12-C13 -108° | 0.00
2: O1-N2-C3-C4 -109°; N2-C3-C4-C5 176°; C3-C4-C5-C6 -72°; N2-C3-C11-C12 -71°; C3-C11-C12-C13 -89° | 0.07
3: O1-N2-C3-C4 121°; N2-C3-C4-C5 -69°; C3-C4-C5-C6 -79°; N2-C3-C11-C12 69°; C3-C11-C12-C13 -99° | 0.71
4: O1-N2-C3-C4 93°; N2-C3-C4-C5 -176°; C3-C4-C5-C6 -118°; N2-C3-C11-C12 -73°; C3-C11-C12-C13 66° | 0.80
5: O1-N2-C3-C4 102°; N2-C3-C4-C5 -178°; C3-C4-C5-C6 65°; N2-C3-C11-C12 -75°; C3-C11-C12-C13 -123° | 0.83

## O=C[C@@H]1C=C[C@H](CCl)C=C1

1: O1-C2-C3-C4 -121°; C5-C6-C7-Cl8 172° | 0.00
2: O1-C2-C3-C4 -119°; C5-C6-C7-Cl8 -64° | 0.05
3: O1-C2-C3-C4 -4°; C5-C6-C7-Cl8 172° | 0.75

## O=C[C@@H]1C=C[C@@H](CCl)C=C1

1: O1-C2-C3-C4 -120°; C5-C6-C7-Cl8 -172° | 0.00
2: O1-C2-C3-C4 -117°; C5-C6-C7-Cl8 63° | 0.49
3: O1-C2-C3-C4 133°; C5-C6-C7-Cl8 -172° | 0.81
4: O1-C2-C3-C4 -7°; C5-C6-C7-Cl8 64° | 0.98

## CC(C)CNC(=O)c1cccc(CN)c1

1: C1-C2-C4-N5 -62°; C2-C4-N5-C6 -78°; C4-N5-C6-O7 -3°; N5-C6-C8-C9 -161°; C11-C12-C13-N14 -141° | 0.00
2: C1-C2-C4-N5 -175°; C2-C4-N5-C6 80°; C4-N5-C6-O7 3°; N5-C6-C8-C9 -24°; C11-C12-C13-N14 -41° | 0.09
3: C1-C2-C4-N5 -63°; C2-C4-N5-C6 -101°; C4-N5-C6-O7 -2°; N5-C6-C8-C9 159°; C11-C12-C13-N14 -139° | 0.15
4: C1-C2-C4-N5 -177°; C2-C4-N5-C6 -100°; C4-N5-C6-O7 -5°; N5-C6-C8-C9 23°; C11-C12-C13-N14 -45° | 0.40
5: C1-C2-C4-N5 -175°; C2-C4-N5-C6 85°; C4-N5-C6-O7 1°; N5-C6-C8-C9 -153°; C11-C12-C13-N14 -87° | 0.59